Molecules relaxed and distorted: computed positions (pm); atoms in the order of the SMILES, hydrogens last

## COC[SiH2]OCOC(F)(F)F

Relaxed:
C1: at (-228.6, -120.2, -184.3)
O2: at (-91.9, -97.1, -158.1)
C3: at (-63.7, 41.3, -144.1)
Si4: at (120.3, 62.4, -114.7)
O5: at (170.0, -36.0, 8.2)
C6: at (88.1, -74.6, 112.3)
O7: at (30.6, 38.7, 179.6)
C8: at (103.7, 91.3, 279.3)
F9: at (120.0, 5.2, 380.3)
F10: at (40.0, 197.5, 325.2)
F11: at (225.6, 128.5, 240.5)
H12: at (-242.5, -227.6, -192.2)
H13: at (-258.8, -72.7, -278.0)
H14: at (-291.1, -81.1, -103.3)
H15: at (-121.2, 84.3, -60.9)
H16: at (-93.3, 96.4, -234.5)
H17: at (199.0, 22.5, -232.1)
H18: at (145.4, 204.2, -82.5)
H19: at (2.0, -130.2, 76.4)
H20: at (146.6, -132.9, 182.9)

33 zJ higher:
C1: at (-228.6, -120.2, -184.3)
O2: at (-91.9, -97.1, -158.1)
C3: at (-68.3, 44.7, -137.5)
Si4: at (120.3, 62.4, -114.7)
O5: at (170.0, -36.0, 8.2)
C6: at (88.1, -74.6, 112.3)
O7: at (30.6, 38.7, 179.6)
C8: at (103.7, 91.3, 279.3)
F9: at (120.0, 5.2, 380.3)
F10: at (40.0, 197.5, 325.2)
F11: at (225.6, 128.5, 240.5)
H12: at (-242.5, -227.6, -192.2)
H13: at (-258.8, -72.7, -278.0)
H14: at (-291.1, -81.1, -103.3)
H15: at (-121.2, 84.3, -60.9)
H16: at (-93.3, 96.4, -234.5)
H17: at (199.0, 22.5, -232.1)
H18: at (145.4, 204.2, -82.5)
H19: at (2.0, -130.2, 76.4)
H20: at (146.6, -132.9, 182.9)

## COP(=O)(OC)OCC(=O)CCO

64 zJ higher:
C1: at (197.4, 86.7, -233.1)
O2: at (184.8, 110.2, -95.5)
P3: at (141.3, -1.6, 2.0)
O4: at (90.3, 43.5, 130.7)
O5: at (268.5, -89.9, 5.5)
C6: at (270.2, -208.8, 91.4)
O7: at (36.0, -97.1, -76.1)
C8: at (-99.1, -92.4, -33.0)
C9: at (-166.7, 36.0, -66.2)
O10: at (-119.1, 113.3, -150.2)
C11: at (-284.1, 69.3, 18.6)
C12: at (-244.9, 141.9, 140.7)
O13: at (-169.4, 63.3, 234.5)
H14: at (102.4, 67.2, -279.1)
H15: at (239.9, 178.2, -274.2)
H16: at (270.5, 1.5, -253.3)
H17: at (199.5, -279.4, 51.6)
H18: at (369.9, -250.4, 82.9)
H19: at (248.2, -182.8, 188.4)
H20: at (-151.3, -175.8, -88.0)
H21: at (-108.4, -118.9, 70.7)
H22: at (-340.4, -19.0, 45.8)
H23: at (-348.8, 131.6, -40.4)
H24: at (-327.8, 177.9, 197.7)
H25: at (-184.7, 233.1, 118.5)
H26: at (-74.7, 67.9, 208.7)

Relaxed:
C1: at (198.3, 86.9, -236.2)
O2: at (181.4, 109.8, -95.5)
P3: at (140.8, -4.7, 1.0)
O4: at (90.4, 42.6, 129.7)
O5: at (270.6, -92.7, 4.9)
C6: at (271.5, -209.3, 88.4)
O7: at (38.1, -99.6, -74.5)
C8: at (-98.2, -96.2, -33.3)
C9: at (-164.7, 36.8, -64.1)
O10: at (-117.7, 112.5, -146.0)
C11: at (-285.9, 70.1, 18.0)
C12: at (-242.3, 145.0, 145.1)
O13: at (-169.3, 63.8, 233.9)
H14: at (101.5, 65.4, -280.5)
H15: at (238.8, 178.7, -276.9)
H16: at (267.8, 4.9, -252.9)
H17: at (200.3, -282.5, 50.8)
H18: at (372.0, -249.6, 83.8)
H19: at (246.8, -182.0, 190.7)
H20: at (-149.8, -174.5, -88.9)
H21: at (-106.9, -116.9, 73.3)
H22: at (-339.3, -20.3, 47.6)
H23: at (-351.3, 134.1, -41.0)
H24: at (-331.8, 178.0, 197.7)
H25: at (-185.3, 233.7, 116.2)
H26: at (-75.7, 65.6, 208.6)

## S=C(NBr)Nc1cccs1

109 zJ higher:
S1: at (-57.4, 230.9, -172.5)
C2: at (14.3, 203.5, -26.4)
N3: at (58.3, 314.4, 45.4)
Br4: at (203.5, 296.3, 164.7)
N5: at (26.2, 86.0, 36.7)
C6: at (-16.2, -40.4, -4.6)
C7: at (12.4, -154.3, 66.1)
C8: at (-43.6, -269.9, 6.0)
C9: at (-118.9, -248.6, -115.7)
S10: at (-111.3, -72.8, -144.6)
H11: at (77.5, 391.4, -17.5)
H12: at (74.4, 87.1, 125.5)
H13: at (70.9, -154.3, 156.9)
H14: at (-32.4, -369.6, 45.5)
H15: at (-164.1, -308.1, -173.9)

Relaxed:
S1: at (-57.4, 230.9, -172.5)
C2: at (14.3, 203.5, -26.4)
N3: at (58.3, 314.4, 45.4)
Br4: at (203.5, 296.3, 164.7)
N5: at (26.2, 86.0, 36.7)
C6: at (-16.2, -40.4, -4.6)
C7: at (12.4, -154.3, 66.1)
C8: at (-43.6, -269.9, 6.0)
C9: at (-112.8, -240.5, -107.7)
S10: at (-111.3, -72.8, -144.6)
H11: at (77.5, 391.4, -17.5)
H12: at (74.4, 87.1, 125.5)
H13: at (70.9, -154.3, 156.9)
H14: at (-32.4, -369.6, 45.5)
H15: at (-164.1, -308.1, -173.9)

## OOC/C=C/c1ccncc1

Relaxed:
O1: at (229.0, -93.5, 278.4)
O2: at (254.6, 48.8, 272.8)
C3: at (129.4, 111.4, 246.0)
C4: at (85.0, 89.1, 105.3)
C5: at (-23.1, 17.1, 73.9)
C6: at (-70.8, -12.0, -61.8)
C7: at (-171.8, -106.4, -80.5)
C8: at (-215.2, -135.7, -209.3)
N9: at (-166.2, -78.0, -319.0)
C10: at (-69.9, 13.1, -300.5)
C11: at (-19.8, 49.2, -176.4)
H12: at (249.4, -119.7, 187.8)
H13: at (150.1, 216.9, 264.9)
H14: at (55.0, 75.9, 317.4)
H15: at (148.0, 131.6, 27.9)
H16: at (-81.3, -26.3, 154.4)
H17: at (-215.7, -157.1, 4.3)
H18: at (-293.0, -209.2, -224.9)
H19: at (-31.2, 59.8, -390.2)
H20: at (57.3, 124.7, -170.2)

74 zJ higher:
O1: at (230.7, -95.7, 275.9)
O2: at (254.1, 47.5, 272.9)
C3: at (127.7, 110.3, 245.9)
C4: at (82.3, 89.4, 106.9)
C5: at (-26.8, 17.8, 74.2)
C6: at (-71.1, -10.4, -62.6)
C7: at (-171.2, -104.7, -78.3)
C8: at (-214.5, -132.4, -206.7)
N9: at (-168.8, -79.7, -321.1)
C10: at (-66.1, 13.3, -296.8)
C11: at (-23.9, 49.9, -176.0)
H12: at (248.6, -119.9, 188.9)
H13: at (152.0, 218.7, 263.8)
H14: at (56.1, 79.1, 318.8)
H15: at (145.9, 127.9, 28.3)
H16: at (-81.6, -28.0, 149.3)
H17: at (-214.4, -156.0, 7.3)
H18: at (-294.1, -207.1, -227.5)
H19: at (-31.9, 60.0, -391.4)
H20: at (59.0, 125.8, -169.0)

## C=C(C)C1C=CC=C1

Relaxed:
C1: at (-124.7, -53.9, 206.8)
C2: at (-84.7, -19.6, 84.1)
C3: at (-181.7, 19.0, -23.6)
C4: at (62.0, -18.4, 47.5)
C5: at (96.6, -108.5, -68.3)
C6: at (156.6, -37.3, -165.3)
C7: at (165.8, 102.9, -123.1)
C8: at (111.3, 115.6, -0.8)
H9: at (-53.7, -81.7, 283.5)
H10: at (-229.6, -54.8, 233.0)
H11: at (-160.7, 119.5, -60.3)
H12: at (-173.3, -48.4, -109.0)
H13: at (-283.9, 16.0, 13.3)
H14: at (119.6, -48.6, 135.6)
H15: at (75.0, -214.3, -69.4)
H16: at (193.1, -75.8, -259.3)
H17: at (209.9, 182.0, -181.7)
H18: at (102.4, 206.2, 57.1)

44 zJ higher:
C1: at (-126.3, -52.8, 205.5)
C2: at (-85.8, -18.9, 85.0)
C3: at (-178.6, 21.4, -24.0)
C4: at (61.4, -16.8, 47.8)
C5: at (97.4, -109.5, -68.0)
C6: at (156.5, -38.7, -163.8)
C7: at (167.3, 102.1, -121.8)
C8: at (113.7, 114.6, 1.3)
H9: at (-51.5, -84.8, 288.1)
H10: at (-225.8, -55.8, 233.6)
H11: at (-160.9, 119.4, -59.3)
H12: at (-171.1, -48.6, -104.9)
H13: at (-281.0, 16.2, 13.8)
H14: at (120.6, -48.6, 139.9)
H15: at (78.3, -215.6, -65.9)
H16: at (194.4, -79.1, -255.8)
H17: at (210.1, 184.7, -183.4)
H18: at (101.6, 207.4, 57.6)

## COCCOC(=O)CN(C)C

64 zJ higher:
C1: at (-130.8, -369.3, -254.7)
O2: at (-134.2, -268.1, -161.5)
C3: at (-144.4, -145.2, -222.1)
C4: at (-144.8, -34.8, -120.0)
O5: at (-13.9, -26.0, -63.0)
C6: at (-2.4, 63.9, 33.6)
O7: at (-87.5, 132.3, 72.2)
C8: at (142.4, 65.8, 86.8)
N9: at (174.7, 161.4, 191.9)
C10: at (102.7, 136.6, 313.7)
C11: at (166.1, 300.6, 144.4)
H12: at (-221.7, -372.6, -315.0)
H13: at (-49.2, -365.8, -317.7)
H14: at (-123.0, -462.2, -196.3)
H15: at (-237.7, -133.0, -282.6)
H16: at (-60.2, -128.0, -289.4)
H17: at (-216.3, -56.2, -42.6)
H18: at (-171.1, 57.9, -161.6)
H19: at (163.9, -36.1, 126.4)
H20: at (207.5, 77.8, 4.3)
H21: at (116.5, 33.4, 349.9)
H22: at (-2.1, 158.0, 305.0)
H23: at (146.9, 199.2, 391.1)
H24: at (63.8, 329.9, 127.2)
H25: at (225.2, 310.7, 54.7)
H26: at (208.9, 361.6, 222.5)

Relaxed:
C1: at (-130.9, -372.3, -252.9)
O2: at (-133.5, -266.8, -159.6)
C3: at (-143.1, -142.0, -223.5)
C4: at (-144.1, -33.7, -119.7)
O5: at (-12.6, -25.5, -63.2)
C6: at (1.2, 66.1, 34.1)
O7: at (-88.1, 137.7, 71.5)
C8: at (143.7, 64.8, 87.6)
N9: at (175.2, 159.8, 191.0)
C10: at (103.9, 136.4, 315.3)
C11: at (166.7, 298.1, 147.3)
H12: at (-221.6, -373.0, -314.2)
H13: at (-44.0, -364.5, -318.9)
H14: at (-125.0, -465.1, -196.9)
H15: at (-236.0, -135.9, -281.7)
H16: at (-58.9, -127.4, -292.4)
H17: at (-215.9, -56.5, -41.1)
H18: at (-170.3, 62.3, -164.1)
H19: at (163.1, -36.4, 123.7)
H20: at (210.0, 80.4, 2.3)
H21: at (118.1, 32.7, 345.8)
H22: at (-3.5, 156.5, 308.3)
H23: at (146.3, 200.3, 392.6)
H24: at (64.2, 330.9, 126.6)
H25: at (226.7, 311.1, 57.2)
H26: at (208.6, 362.0, 225.1)

## CC(C)CC(=O)[C@@H](O)C(N)=O

Relaxed:
C1: at (-65.7, 283.5, 115.0)
C2: at (20.3, 182.2, 40.7)
C3: at (127.4, 124.6, 132.5)
C4: at (-67.5, 71.0, -15.3)
C5: at (2.8, -20.3, -111.2)
O6: at (102.6, 10.3, -173.2)
C7: at (-56.7, -158.8, -138.3)
O8: at (9.9, -217.8, -246.3)
C9: at (-47.9, -244.5, -11.2)
N10: at (39.8, -346.2, -20.1)
O11: at (-114.6, -218.5, 87.3)
H12: at (-140.7, 327.9, 49.5)
H13: at (-117.8, 235.8, 198.3)
H14: at (-4.5, 363.9, 155.6)
H15: at (69.4, 232.0, -43.1)
H16: at (81.2, 73.5, 217.3)
H17: at (191.3, 203.8, 171.8)
H18: at (191.0, 53.3, 80.2)
H19: at (-111.8, 10.6, 64.2)
H20: at (-151.6, 113.0, -71.7)
H21: at (-163.3, -147.3, -159.5)
H22: at (80.0, -154.7, -269.5)
H23: at (80.9, -366.8, -109.3)
H24: at (46.2, -410.6, 56.4)

294 zJ higher:
C1: at (-84.1, 259.3, 102.8)
C2: at (20.3, 182.2, 40.7)
C3: at (127.4, 124.6, 132.5)
C4: at (-67.5, 71.0, -15.3)
C5: at (2.8, -20.3, -111.2)
O6: at (102.6, 10.3, -173.2)
C7: at (-56.7, -158.8, -138.3)
O8: at (9.9, -217.8, -246.3)
C9: at (-47.9, -244.5, -11.2)
N10: at (39.8, -346.2, -20.1)
O11: at (-114.6, -218.5, 87.3)
H12: at (-140.7, 327.9, 49.5)
H13: at (-117.8, 235.8, 198.3)
H14: at (-4.5, 363.9, 155.6)
H15: at (69.4, 232.0, -43.1)
H16: at (81.2, 73.5, 217.3)
H17: at (191.3, 203.8, 171.8)
H18: at (191.0, 53.3, 80.2)
H19: at (-111.8, 10.6, 64.2)
H20: at (-151.6, 113.0, -71.7)
H21: at (-163.3, -147.3, -159.5)
H22: at (80.0, -154.7, -269.5)
H23: at (80.9, -366.8, -109.3)
H24: at (46.2, -410.6, 56.4)